**Cube of single atoms of Al, Cl and H, Al6H6Cl6, computed**

Start (Å):
H 1.63 -0.07 0.01
Al 3.40 -0.02 0.02
Cl 3.58 1.55 -0.03
H 3.68 3.24 0.05
Al 2.29 3.60 -0.04
Cl 0.55 3.53 0.06
H -0.05 2.38 -0.03
Al 0.05 0.01 2.66
Cl 2.47 0.03 3.51
H 3.55 0.62 3.70
Al 3.56 2.30 3.50
Cl 3.29 3.59 3.54
H 1.52 3.55 3.45
Al -0.05 3.35 3.66
Cl 0.04 1.67 3.67
H 3.58 0.09 1.74
Al 3.60 3.59 1.69
Cl -0.03 3.67 1.76

Relaxed: Al6H5Cl5 and HCl
Energy released: 1404 kcal/mol, ±2%

Relaxed positions (Å):
H 2.81 -1.80 0.03
Al 3.24 -0.61 0.95
Cl 2.40 1.26 -0.03
H 4.92 3.04 0.14
Al 1.86 4.97 1.27
Cl 0.13 3.47 -1.60
H -0.39 4.58 -1.93
Al -0.36 -0.11 1.98
Cl 1.95 -0.63 2.79
H 4.31 2.84 4.87
Al 3.40 2.98 3.58
Cl 2.41 5.05 3.72
H 1.95 2.19 4.11
Al 0.39 2.77 4.20
Cl -0.68 0.81 4.35
H 4.69 -0.24 1.43
Al 3.62 2.94 1.03
Cl 0.00 3.17 2.06

Heated to 2200 K, 1.5 ps at each temperature: Al2H3Cl2, Al2H2Cl, HCl (hydrogen chloride) and 2 AlCl

* * *

**Heart of single atoms of N, N20**

Start (Å):
N (-0.01, 1.68, 0.03); N (0.71, 2.94, 0.04); N (1.92, 3.69, -0.04); N (3.61, 3.70, -0.01); N (4.78, 2.68, -0.03); N (5.10, 1.16, 0.03); N (4.71, -0.15, 0.07); N (3.61, -1.50, -0.02); N (2.55, -2.49, -0.04); N (1.41, -3.58, 0.00); N (0.47, -4.79, -0.03); N (-1.48, -3.54, 0.08); N (-2.54, -2.52, -0.06); N (-3.63, -1.45, 0.00); N (-4.64, -0.27, -0.01); N (-5.07, 1.30, 0.03); N (-4.72, 2.66, 0.06); N (-3.61, 3.64, 0.05); N (-2.01, 3.82, 0.04); N (-0.63, 3.03, -0.02)

Relaxed: 2 N6 and 4 N2
Energy released: 4233 kJ/mol, ±2%

Relaxed positions (Å):
N 0.42 0.84 0.04
N 0.55 1.76 -0.82
N 1.64 2.64 -1.09
N 2.44 2.57 -0.11
N 3.21 2.59 0.69
N 3.27 -0.37 -0.84
N 3.42 -1.45 -0.81
N 3.18 -4.89 -1.20
N 4.24 -5.05 -0.98
N 0.49 -2.64 0.20
N -0.03 -3.39 -0.40
N -2.43 -0.83 -0.61
N -2.67 0.06 0.05
N -2.81 0.99 0.87
N -3.83 1.88 0.35
N -4.16 2.66 1.27
N -4.54 3.43 2.00
N -1.20 3.75 1.55
N -0.12 3.68 1.44
N -0.54 1.77 -1.43

Heated to 2200 K, 1.5 ps at each temperature: 10 N2 (nitrogen)

* * *

**House of single atoms of Br and K, K8Br8**

Start (Å):
Br (-6.57, 0.09, 0.00); K (-3.44, 0.00, 0.02); Br (-0.49, 0.06, 0.01); K (2.58, 0.04, -0.10); Br (5.67, 0.11, -0.07); K (6.48, 2.20, 0.00); Br (6.50, 5.25, -0.04); K (6.48, 8.39, -0.08); Br (4.60, 10.53, 0.02); K (2.36, 12.84, 0.01); Br (0.24, 14.84, 0.05); K (-1.87, 13.38, 0.02); Br (-4.05, 11.16, -0.06); K (-6.20, 9.02, -0.03); Br (-6.52, 6.14, 0.00); K (-6.58, 3.11, -0.02)

Relaxed: K8Br8
Energy released: 292 kJ/mol, ±2%

* * *

**Pair of linked rings of single atoms of C, C24**

Start (Å):
C 3.07 -0.03 -0.03
C 2.62 1.42 0.04
C 1.50 2.62 -0.04
C -0.02 2.91 0.08
C -1.62 2.68 0.03
C -2.65 1.50 0.02
C -3.00 0.07 -0.01
C -2.58 -1.58 0.01
C -1.58 -2.60 -0.01
C 0.08 -2.98 -0.06
C 1.29 -2.51 -0.10
C 2.54 -1.58 0.03
C 6.30 0.03 -0.06
C 5.75 0.02 1.50
C 4.57 0.04 2.58
C 3.14 -0.00 3.04
C 1.60 -0.10 2.75
C 0.65 0.01 1.45
C 0.24 0.04 -0.05
C 0.58 -0.01 -1.51
C 1.54 -0.06 -2.78
C 3.13 0.03 -2.93
C 4.61 -0.05 -2.53
C 5.66 -0.03 -1.49

Relaxed: 2 C12
Energy released: 3477 kJ/mol, ±2%

Relaxed positions (Å):
C 2.80 -0.50 -0.23
C 2.56 0.89 -0.20
C 1.88 1.92 -0.07
C 0.59 2.37 0.17
C -0.61 2.15 0.40
C -1.62 1.23 0.59
C -2.02 0.06 0.67
C -1.79 -1.31 0.63
C -1.01 -2.27 0.49
C 0.25 -2.79 0.26
C 1.45 -2.58 0.03
C 2.51 -1.70 -0.18
C 5.15 0.61 0.02
C 4.76 0.51 1.20
C 3.76 0.31 2.13
C 2.56 0.10 2.36
C 1.26 -0.12 1.92
C 0.57 -0.20 0.90
C 0.31 -0.21 -0.48
C 0.58 -0.13 -1.69
C 1.63 0.08 -2.57
C 2.83 0.29 -2.80
C 4.11 0.50 -2.29
C 4.89 0.61 -1.34

Heated to 2200 K, 1.5 ps at each temperature: C24

* * *

**Table of single atoms of H and Li, H11Li11**

Start (Å):
H -2.91 -2.01 -0.01
Li -1.48 -1.95 0.05
H -0.12 -2.08 -0.03
Li 1.17 -1.94 0.04
H 2.72 -1.91 -0.01
Li 2.94 -0.83 0.02
H 3.02 0.59 0.08
Li 2.89 1.90 0.08
H 1.71 2.03 0.04
Li 0.17 2.06 0.02
H -1.27 1.95 0.04
Li -2.64 1.99 0.00
H -2.94 0.87 -0.02
Li -2.93 -0.60 0.03
H -3.04 -1.92 -1.55
Li -3.03 -1.94 -2.96
H -2.94 2.02 -1.49
Li -2.96 1.92 -3.05
H 2.96 -2.04 -1.53
Li 2.99 -2.02 -2.92
H 2.98 2.16 -1.47
Li 3.09 1.91 -3.03

Relaxed: H11Li11
Energy released: 1845 kJ/mol, ±2%

* * *

**Wheel of single atoms of B and N, B12N14**

Start (Å):
B (3.98, 1.39, 0.08); B (3.14, 2.55, -0.02); N (2.02, 3.74, 0.02); N (0.68, 3.97, 0.02); B (-0.73, 4.13, -0.04); B (-2.15, 3.68, -0.02); N (-3.27, 2.60, -0.14); B (-3.85, 1.37, -0.06); N (-4.39, 0.00, 0.03); N (-3.92, -1.41, 0.03); N (-3.15, -2.56, -0.04); N (-2.17, -3.80, -0.06); N (-0.74, -3.98, 0.06); B (0.74, -4.07, 0.00); B (2.03, -3.75, -0.06); B (3.17, -2.56, -0.06); N (3.96, -1.48, -0.12); N (-2.87, 0.06, 0.07); B (-1.46, 0.01, -0.03); B (-0.05, 0.04, 0.12); N (1.42, -0.07, 0.00); N (2.86, -0.09, -0.07); N (-0.08, -2.79, -0.09); N (-0.03, -1.50, 0.02); B (-0.03, 1.45, 0.07); B (-0.06, 2.85, -0.03)

Relaxed: B12N14
Energy released: 2946 kJ/mol, ±2%

Relaxed positions (Å):
B 3.62 1.38 0.39
B 2.88 2.80 0.67
N 2.05 3.76 0.78
N 0.71 3.77 0.68
B -0.43 4.55 0.70
B -1.78 3.65 0.41
N -3.04 3.32 0.15
B -3.16 1.98 -0.20
N -3.72 0.75 -0.65
N -4.04 -4.35 0.46
N -2.99 -4.43 0.06
N -1.88 -4.67 -0.49
N -0.94 -3.71 -0.07
B 0.27 -3.47 -0.76
B 1.89 -3.36 -0.81
B 2.80 -2.15 -0.31
N 3.23 -0.97 -0.11
N -2.35 0.79 -0.33
B -1.18 0.08 -0.38
B 0.39 -0.55 0.01
N 1.40 0.32 0.29
N 2.81 0.26 0.21
N -0.78 -2.53 -1.13
N -0.64 -1.30 -0.48
B 0.17 1.16 0.13
B -0.22 2.73 0.43

Heated to 2200 K, 1.5 ps at each temperature: B12N10 and 2 N2 (nitrogen)